Computed bonds broken and formed (gas phase, 298.15 K, bond dissociation enthalpies in kcal/mol, machine-learned potential, ±0.5 kcal/mol):

N#CCNC(=O)OCN + hydrogen fluoride (F) → NCOC(=O)NCF + hydrogen cyanide (C#N); broken C-C in N#CCNC(=O)OCN 108.6, F-H in hydrogen fluoride (F) 136.3; formed C-F in NCOC(=O)NCF 109.3, C-H in hydrogen cyanide (C#N) 126.3; ΔH 244.9 - 235.6 = 9.3 kcal/mol

O=C(O)CN=CCO + hydrogen sulfide (S) → O=C(O)S + CN=CCO; broken C-C in O=C(O)CN=CCO 79.1, S-H in hydrogen sulfide (S) 90.9; formed C-S in O=C(O)S 78.1, C-H in CN=CCO 89.9; ΔH 170.0 - 168.0 = 2.0 kcal/mol